**Bond strengths of Cc1ccc(C(C)OS(C)(=O)=O)cc1 (calculated, gas phase, 298.15 K, ±0.03 eV)**

bond: radicals formed; bond dissociation enthalpy (eV)
- C-S: Cc1ccc(C(C)O[S](=O)=O)cc1 + methyl radical ([CH3]); 3.410
- C-O: C[CH]c1ccc(C)cc1 + CS([O])(=O)=O; 3.411
- C-C: Cc1ccc([CH]OS(C)(=O)=O)cc1 + methyl radical ([CH3]); 3.483
- O-S: Cc1ccc(C(C)[O])cc1 + C[S](=O)=O; 3.638
- C-H: [CH2]c1ccc(C(C)OS(C)(=O)=O)cc1 + hydrogen atom ([H]); 3.888
- C-H: C[C](OS(C)(=O)=O)c1ccc(C)cc1 + hydrogen atom ([H]); 3.908
- C-H: [CH2]C(OS(C)(=O)=O)c1ccc(C)cc1 + hydrogen atom ([H]); 4.473
- C-C: Cc1cc[c]cc1 + C[CH]OS(C)(=O)=O; 4.487
- C-C: methyl radical ([CH3]) + CC(OS(C)(=O)=O)c1cc[c]cc1; 4.501
- C-H: [CH2]S(=O)(=O)OC(C)c1ccc(C)cc1 + hydrogen atom ([H]); 4.534
- C-H: Cc1c[c]c(C(C)OS(C)(=O)=O)cc1 + hydrogen atom ([H]); 4.882
- C-H: Cc1[c]cc(C(C)OS(C)(=O)=O)cc1 + hydrogen atom ([H]); 4.885